Calculated enthalpies of isomers of C9H16O3 (isolated molecules, 298.15 K, machine-learned potential, ±0.9 kJ/mol)

isomer: relative enthalpy (kJ/mol)
C=C(C)[C@@H](O)[C@H](O)CCC(C)=O: 0.0
C=C(C)[C@@H](O)[C@@H](O)CCC(C)=O: 1.8